## Computed proton affinities (isolated molecules, 298.15 K, from a machine-learned potential, ±0.02 eV)

### CC(C)C1CCC(=O)C(CN)C1

ion formed,atom,proton affinity (eV)
CC(C)C1CCC(=O)C(C[NH3+])C1,N,9.926

### CC(C)C1CCC(=O)C(Cc2ccccc2)C1

ion formed,atom,proton affinity (eV)
CC(C)C1CCC(=[OH+])C(Cc2ccccc2)C1,O,9.130

### CC(C)C1CCC(=O)C(F)C1

ion formed,atom,proton affinity (eV)
CC(C)C1CCC(=[OH+])C(F)C1,O,8.705

### CC(C)C1CCC(=O)C(N(C)C)C1

ion formed,atom,proton affinity (eV)
CC(C)C1CCC(=O)C([NH+](C)C)C1,N,10.175

### CC(C)C1CCC(=O)C([N+](=O)[O-])C1

ion formed,atom,proton affinity (eV)
CC(C)C1CCC(=[OH+])C([N+](=O)[O-])C1,O,8.627

### CC(C)C1CCC(=O)C(c2ccccc2)C1

ion formed,atom,proton affinity (eV)
CC(C)C1CCC(=[OH+])C(c2ccccc2)C1,O,9.153

### CC(C)C1CCC(=O)CC1

ion formed,atom,proton affinity (eV)
CC(C)C1CCC(=[OH+])CC1,O,8.768

### CC(C)C1CCCCC1=O

ion formed,atom,proton affinity (eV)
CC(C)C1CCCCC1=[OH+],O,8.864

### CC1CC(C=O)CCC1=O

ion formed,atom,proton affinity (eV)
CC1CC(C=O)CCC1=[OH+],O,8.710
CC1CC(C=[OH+])CCC1=O,O,8.099

### CC1CC(CN)CCC1=O

ion formed,atom,proton affinity (eV)
CC1CC(C[NH3+])CCC1=O,N,9.395
CC1CC(CN)CCC1=[OH+],O,8.933

### CC1CC(CO)CCC1=O

ion formed,atom,proton affinity (eV)
CC1CC(CO)CCC1=[OH+],O,8.961
CC1CC(C[OH2+])CCC1=O,O,8.014

### CC1CC(Cc2ccccc2)CCC1=O

ion formed,atom,proton affinity (eV)
CC1CC(Cc2ccccc2)CCC1=[OH+],O,8.873